Calculated isomers (isolated molecules, 298.15 K)

**C3H6BNO4 (±0.8 kJ/mol)**

isomer: ΔH relative to the lowest isomer listed (kJ/mol)
O=C1N[C@H](O)[C@@H]1B(O)O: 0.0
O=C1N[C@H](O)[C@H]1B(O)O: 0.8

**C10H12FN3O3S (±1.2 kJ/mol)**

O=C(Oc1nccnn1)[C@](O)(F)[C@H]1CCCCS1: 0.0
O=C(Oc1nccnn1)[C@](O)(F)[C@@H]1CCCCS1: 7.0

**C19H30F3NO (±1.4 kJ/mol)**

CCOC(C)(C)[C@]1(C(F)(F)F)CCC[C@@H](CCc2cc[nH]c2)CC1: 0.0
CCOC(C)(C)[C@]1(C(F)(F)F)CCC[C@H](CCc2cc[nH]c2)CC1: 8.7

**C12H15NOS (±1 kJ/mol)**

C=C[C@H](S)N/C=C\c1ccc(OC)cc1: 0.0
C=C[C@H](S)N/C=C/c1ccc(OC)cc1: 4.6

**C15H18 (±3 kJ/mol)**

C=C[C@H]1CCC=C[C@@H]1c1ccc(C)cc1: 0.0
CC#C[C@@H]1CC[C@@H](c2ccccc2)CC1: 42.9
Cc1ccc(C=C=CCC2CCC2)cc1: 133.7
C(=C(/Cc1ccccc1)C1CC1)/C1CC1: 138.8

**C17H27NO2S (±1.3 kJ/mol)**

CN(C)[C@]12C[C@@H](C(=O)OC3CCCC3)C[C@H]3CCC[C@@]31S2: 0.0
CN(C)[C@]12C[C@H](C(=O)OC3CCCC3)C[C@H]3CCC[C@]31S2: 141.3